Isomers, calculated (isolated molecules, 298.15 K)

**C13H14F3OP (±0.8 kcal/mol)**

| isomer | relative enthalpy (kcal/mol) |
| --- | --- |
| CP(C)/C=C/C(=O)Cc1ccc(C(F)(F)F)cc1 | 0.0 |
| CP(C)/C=C\[C@@H](C=O)c1ccc(C(F)(F)F)cc1 | 7.7 |

**C12H22N2O3S (±0.8 kcal/mol)**

| isomer | relative enthalpy (kcal/mol) |
| --- | --- |
| CC(=O)N[C@@H]1CCN[C@@H]2CC[C@@H](S(C)(=O)=O)C[C@H]21 | 0.0 |
| CCO[C@@]1(OC(=O)C2CCNCC2)CCNCS1 | 23.5 |

**C5H12N2O2 (±0.4 kcal/mol)**

| isomer | relative enthalpy (kcal/mol) |
| --- | --- |
| CCNC(=O)[C@@H](N)OC | 0.0 |
| CN(CCO)C(=O)CN | 3.4 |

**C10H20Si (±0.2 kcal/mol)**

| isomer | relative enthalpy (kcal/mol) |
| --- | --- |
| CC/C=C/[C@@H]1C[C@H]1[Si](C)(C)C | 0.0 |
| CC/C=C\[C@@H]1C[C@H]1[Si](C)(C)C | 0.9 |
| CC/C=C/[C@@H]1C[C@@H]1[Si](C)(C)C | 1.5 |
| CC/C=C\[C@@H]1C[C@@H]1[Si](C)(C)C | 2.5 |

**C5H6BrNO (±0.18 kcal/mol)**

| isomer | relative enthalpy (kcal/mol) |
| --- | --- |
| C=C[C@@H]1C(=O)N[C@H]1Br | 0.0 |
| C=C[C@@H]1C(=O)N[C@@H]1Br | 0.6 |

**C7H8N2O2 (±0.2 kcal/mol)**

| isomer | relative enthalpy (kcal/mol) |
| --- | --- |
| N#CCC(=O)O/N=C\C1CC1 | 0.0 |
| N#CCC(=O)O/N=C/C1CC1 | 0.2 |